**Reaction enthalpies from bond strengths (computed, isolated molecules, 298.15 K, bond dissociation enthalpies in kJ/mol, machine-learned potential, ±2 kJ/mol)**

CSC=CC(O)OC(F)(F)F + chlorine (ClCl) → OC(C=CSCCl)OC(F)(F)F + hydrogen chloride (Cl)
Broken: C-H in CSC=CC(O)OC(F)(F)F 394, Cl-Cl in chlorine (ClCl) 242
Formed: C-Cl in OC(C=CSCCl)OC(F)(F)F 316, H-Cl in hydrogen chloride (Cl) 431
ΔH = 636 - 747 = -111 kJ/mol